## Computed reaction thermochemistry (gas phase, 298.15 K, ±0.6 to 1.2 kcal/mol)

| reaction | reaction enthalpy (kcal/mol) |
| --- | --- |
| CC(N=[N+]=[N-])c1ccco1 + [H][H] (hydrogen) ⇌ CC(N)c1ccco1 + N#N (nitrogen) | -77.2 |
| CC(N=[N+]=[N-])c1ccco1 + C (methane) ⇌ CC (ethane) + [N-]=[N+]=NCc1ccco1 | 5.8 |
| CC(N=[N+]=[N-])c1ccco1 + C#C (acetylene) ⇌ CC(c1ccco1)n1ccnn1 | -65.6 |
| CC(N=[N+]=[N-])c1ccco1 + ClCl (chlorine) ⇌ CC(Cl)(N=[N+]=[N-])c1ccco1 + Cl (hydrogen chloride) | -30.2 |
| CC#CC(O)CC(=O)CS(C)=O + NO (hydroxylamine) ⇌ CC#CC(O)CC(CS(C)=O)=NO + O (water) | -12.0 |
| CC#CC(O)CC(=O)CS(C)=O + O (water) ⇌ CC#CC(O)CC(O)(O)CS(C)=O | -8.5 |
| CC#CC(O)CC(=O)CS(C)=O + ClCl (chlorine) ⇌ CC#CC(O)CC(=O)C(Cl)S(C)=O + Cl (hydrogen chloride) | -25.8 |
| CC#CC(O)CC(=O)CS(C)=O + CO (methanol) ⇌ CC#CC(O)CC(O)(CS(C)=O)OC | -10.3 |
| CP(C)n1nnc(C(Cl)C#Cc2ncc(F)nc2C(F)(F)F)n1 + [H][H] (hydrogen) ⇌ CP(C)n1nnc(C(Cl)C=Cc2ncc(F)nc2C(F)(F)F)n1 | -47.3 |
| CP(C)n1nnc(C(Cl)C#Cc2ncc(F)nc2C(F)(F)F)n1 + ClCl (chlorine) ⇌ CP(C)n1nnc(C(Cl)(Cl)C#Cc2ncc(F)nc2C(F)(F)F)n1 + Cl (hydrogen chloride) | -20.9 |
| CP(C)n1nnc(C(Cl)C#Cc2ncc(F)nc2C(F)(F)F)n1 + C (methane) ⇌ CC#Cc1ncc(F)nc1C(F)(F)F + CP(C)n1nnc(CCl)n1 | -1.3 |
| C#CN1CC(C(=O)O)CC1=O + CO (methanol) ⇌ C#CN1CC(C(=O)OC)CC1=O + O (water) | -5.3 |
| C#CN1CC(C(=O)O)CC1=O + ClCl (chlorine) ⇌ C#CN1CC(C(=O)O)C(Cl)C1=O + Cl (hydrogen chloride) | -25.7 |
| C#CN1CC(C(=O)O)CC1=O + [H][H] (hydrogen) ⇌ C=CN1CC(C(=O)O)CC1=O | -52.0 |
| C#CN1CC(C(=O)O)CC1=O + CN (methylamine) ⇌ C#CN1CC(C(=O)NC)CC1=O + O (water) | -7.7 |
| N#CC1CCN(C(=O)O)CC1 + CO (methanol) ⇌ COC(=O)N1CCC(C#N)CC1 + O (water) | -3.8 |
| N#CC1CCN(C(=O)O)CC1 + C (methane) ⇌ C#N (hydrogen cyanide) + CC1CCN(C(=O)O)CC1 | 8.5 |
| N#CC1CCN(C(=O)O)CC1 + CN (methylamine) ⇌ CNC(=O)N1CCC(C#N)CC1 + O (water) | -3.2 |
| N#CC1CCN(C(=O)O)CC1 + O (water) ⇌ NC(=O)C1CCN(C(=O)O)CC1 | -16.8 |
| NC1CC(C2CC2)CO1 + [H][H] (hydrogen) ⇌ CC(C)C1COC(N)C1 | -37.6 |
| NC1CC(C2CC2)CO1 + ClCl (chlorine) ⇌ NC1CC(C2CC2Cl)CO1 + Cl (hydrogen chloride) | -28.1 |
| NC1CC(C2CC2)CO1 + [H][H] (hydrogen) ⇌ CCCC1COC(N)C1 | -35.9 |
| NC1CC(C2CC2)CO1 + ClCl (chlorine) ⇌ NC1(Cl)CC(C2CC2)CO1 + Cl (hydrogen chloride) | -36.1 |
| NC(=O)c1cscc1C(N)=O + ClCl (chlorine) ⇌ NC(=O)c1csc(Cl)c1C(N)=O + Cl (hydrogen chloride) | -23.8 |
| NC(=O)c1cscc1C(N)=O + O[N+](=O)[O-] (nitric acid) ⇌ NC(=O)c1csc([N+](=O)[O-])c1C(N)=O + O (water) | -21.7 |
| NC(=O)c1cscc1C(N)=O + O (water) ⇌ N (ammonia) + NC(=O)c1cscc1C(=O)O | 1.4 |
| NC(=O)c1cscc1C(N)=O + C (methane) ⇌ Cc1cscc1C(N)=O + NC=O (formamide) | 9.7 |
| COC(=O)CC(C)(C)[N+](=O)[O-] + ClCl (chlorine) ⇌ COC(=O)C(Cl)C(C)(C)[N+](=O)[O-] + Cl (hydrogen chloride) | -24.0 |
| COC(=O)CC(C)(C)[N+](=O)[O-] + O (water) ⇌ CC(C)(CC(=O)O)[N+](=O)[O-] + CO (methanol) | 5.2 |
| COC(=O)CC(C)(C)[N+](=O)[O-] + 3 [H][H] (hydrogen) ⇌ COC(=O)CC(C)(C)N + 2 O (water) | -104.4 |
| COC(=O)CC(C)(C)[N+](=O)[O-] + C (methane) ⇌ CC(C)[N+](=O)[O-] + CCC(=O)OC | 4.2 |
| NCc1ccc(O)[nH]1 + ClCl (chlorine) ⇌ NC(Cl)c1ccc(O)[nH]1 + Cl (hydrogen chloride) | -34.8 |
| NCc1ccc(O)[nH]1 + C (methane) ⇌ CN (methylamine) + Cc1ccc(O)[nH]1 | 5.7 |
| NCc1ccc(O)[nH]1 + ClCl (chlorine) ⇌ NCc1cc(Cl)c(O)[nH]1 + Cl (hydrogen chloride) | -28.5 |
| NCc1ccc(O)[nH]1 + O[N+](=O)[O-] (nitric acid) ⇌ NCc1[nH]c(O)cc1[N+](=O)[O-] + O (water) | -33.2 |
| CC(CCC1CC1)c1ccccc1 + [H][H] (hydrogen) ⇌ CCCCCC(C)c1ccccc1 | -35.7 |
| CC(CCC1CC1)c1ccccc1 + ClCl (chlorine) ⇌ CC(CC(Cl)C1CC1)c1ccccc1 + Cl (hydrogen chloride) | -33.1 |
| CC(CCC1CC1)c1ccccc1 + O[N+](=O)[O-] (nitric acid) ⇌ CC(CCC1CC1)c1cccc([N+](=O)[O-])c1 + O (water) | -31.2 |
| CC(CCC1CC1)c1ccccc1 + O[N+](=O)[O-] (nitric acid) ⇌ CC(CCC1CC1)c1ccc([N+](=O)[O-])cc1 + O (water) | -31.2 |
| C=COC(C=Cc1cccs1)C(F)(F)F + Cl (hydrogen chloride) ⇌ CC(Cl)OC(C=Cc1cccs1)C(F)(F)F | -19.2 |
| C=COC(C=Cc1cccs1)C(F)(F)F + O (water) ⇌ C=COC(C(O)Cc1cccs1)C(F)(F)F | -6.8 |
| C=COC(C=Cc1cccs1)C(F)(F)F + [H][H] (hydrogen) ⇌ C=COC(CCc1cccs1)C(F)(F)F | -28.1 |
| C=COC(C=Cc1cccs1)C(F)(F)F + O[N+](=O)[O-] (nitric acid) ⇌ C=COC(C=Cc1sccc1[N+](=O)[O-])C(F)(F)F + O (water) | -26.9 |
| NC1CC(C(F)(F)F)CC1C(F)F + ClCl (chlorine) ⇌ NC1CC(C(F)(F)F)C(Cl)C1C(F)F + Cl (hydrogen chloride) | -27.8 |
| NC1CC(C(F)(F)F)CC1C(F)F + ClCl (chlorine) ⇌ NC1CC(Cl)(C(F)(F)F)CC1C(F)F + Cl (hydrogen chloride) | -26.7 |
| NC1CC(C(F)(F)F)CC1C(F)F + C (methane) ⇌ CC1CC(N)C(C(F)F)C1 + FC(F)F (fluoroform) | 9.6 |
| NC1CC(C(F)(F)F)CC1C(F)F + C (methane) ⇌ CC1CC(C(F)(F)F)CC1N + FCF | 8.8 |